# Bond dissociation enthalpies (computed, gas phase, 298.15 K, from a machine-learned potential, ±0.02 eV)

## CS(=O)(=O)c1ccc2c(F)c[nH]c2c1

bond: radicals formed; bond dissociation enthalpy (eV)
C-S: methyl radical, [CH3] + O=[S](=O)c1ccc2c(F)c[nH]c2c1; 3.109
C-S: C[S](=O)=O + Fc1c[nH]c2c[c]ccc12; 3.661
N-H: CS(=O)(=O)c1ccc2c(c1)[N]C=C2F + hydrogen atom, [H]; 3.915
C-H: [CH2]S(=O)(=O)c1ccc2c(F)c[nH]c2c1 + hydrogen atom, [H]; 4.514
C-H: CS(=O)(=O)c1c[c]c2c(F)c[nH]c2c1 + hydrogen atom, [H]; 4.965
C-H: CS(=O)(=O)c1[c]cc2c(F)c[nH]c2c1 + hydrogen atom, [H]; 4.980
C-H: CS(=O)(=O)c1[c]c2[nH]cc(F)c2cc1 + hydrogen atom, [H]; 5.023
C-H: CS(=O)(=O)c1ccc2c(F)[c][nH]c2c1 + hydrogen atom, [H]; 5.262
C-F: CS(=O)(=O)c1ccc2[c]c[nH]c2c1 + fluorine atom, [F]; 5.518

## CSN1CCN(C(C)=O)CC1

C-S: methyl radical, [CH3] + CC(=O)N1CCN([S])CC1; 2.543
N-S: C[S] + CC(=O)N1CC[N]CC1; 2.700
C-C: CSN1CCN([C]=O)CC1 + methyl radical, [CH3]; 3.737
C-N: CSN1CC[N]CC1 + acetyl radical, C[C]=O; 3.965
C-H: CSN1[CH]CN(C(C)=O)CC1 + hydrogen atom, [H]; 4.051
C-H: [CH2]SN1CCN(C(C)=O)CC1 + hydrogen atom, [H]; 4.087
C-H: CSN1C[CH]N(C(C)=O)CC1 + hydrogen atom, [H]; 4.089
C-H: [CH2]C(=O)N1CCN(SC)CC1 + hydrogen atom, [H]; 4.295

## O=[N+]([O-])c1cc(CO)ccc1CO

C-N: O=[N+][O-] + OCc1[c]cc(CO)cc1; 3.176
C-O: [CH2]c1ccc(CO)c([N+](=O)[O-])c1 + hydroxyl radical, [OH]; 3.524
C-H: O=[N+]([O-])c1cc([CH]O)ccc1CO + hydrogen atom, [H]; 3.572
C-H: O=[N+]([O-])c1cc(CO)ccc1[CH]O + hydrogen atom, [H]; 3.582
C-O: [CH2]c1ccc(CO)cc1[N+](=O)[O-] + hydroxyl radical, [OH]; 3.619
C-C: O=[N+]([O-])c1c[c]ccc1CO + [CH2]O; 4.336
C-C: O=[N+]([O-])c1[c]ccc(CO)c1 + [CH2]O; 4.393
O-H: [O]Cc1ccc(CO)c([N+](=O)[O-])c1 + hydrogen atom, [H]; 4.557
O-H: [O]Cc1ccc(CO)cc1[N+](=O)[O-] + hydrogen atom, [H]; 4.598
C-H: O=[N+]([O-])c1cc(CO)[c]cc1CO + hydrogen atom, [H]; 4.906
C-H: O=[N+]([O-])c1cc(CO)c[c]c1CO + hydrogen atom, [H]; 4.916
C-H: O=[N+]([O-])c1[c]c(CO)ccc1CO + hydrogen atom, [H]; 4.988

## OC1CCCCC1c1ccccc1

C-H: OC1CCCC[C]1c1ccccc1 + hydrogen atom, [H]; 4.004
C-H: O[C]1CCCCC1c1ccccc1 + hydrogen atom, [H]; 4.071
C-O: hydroxyl radical, [OH] + [CH]1CCCCC1c1ccccc1; 4.213
C-H: OC1CCC[CH]C1c1ccccc1 + hydrogen atom, [H]; 4.279
C-H: OC1C[CH]CCC1c1ccccc1 + hydrogen atom, [H]; 4.294
C-H: OC1CC[CH]CC1c1ccccc1 + hydrogen atom, [H]; 4.302
C-H: OC1[CH]CCCC1c1ccccc1 + hydrogen atom, [H]; 4.341
C-C: OC1[CH]CCCC1 + phenyl radical, [c]1ccccc1; 4.504
O-H: [O]C1CCCCC1c1ccccc1 + hydrogen atom, [H]; 4.664
C-H: OC1CCCCC1c1[c]cccc1 + hydrogen atom, [H]; 4.854
C-H: OC1CCCCC1c1c[c]ccc1 + hydrogen atom, [H]; 4.877
C-H: OC1CCCCC1c1cc[c]cc1 + hydrogen atom, [H]; 4.897

## CC(C)(C)C1C=C1c1ccc(C(F)(F)F)cc1

C-C: methyl radical, [CH3] + C[C](C)C1C=C1c1ccc(C(F)(F)F)cc1; 3.670
C-C: tert-butyl radical, C[C](C)C + FC(F)(F)c1ccc(C2=C[CH]2)cc1; 3.781
C-H: CC(C)(C)[C]1C=C1c1ccc(C(F)(F)F)cc1 + hydrogen atom, [H]; 3.907
C-H: [CH2]C(C)(C)C1C=C1c1ccc(C(F)(F)F)cc1 + hydrogen atom, [H]; 4.438
C-H: CC(C)(C)C1[C]=C1c1ccc(C(F)(F)F)cc1 + hydrogen atom, [H]; 4.694
C-C: CC(C)(C)C1C=C1c1cc[c]cc1 + F[C](F)F; 4.790
C-H: CC(C)(C)C1C=C1c1c[c]c(C(F)(F)F)cc1 + hydrogen atom, [H]; 4.942
C-H: CC(C)(C)C1C=C1c1[c]cc(C(F)(F)F)cc1 + hydrogen atom, [H]; 4.947
C-F: CC(C)(C)C1C=C1c1ccc([C](F)F)cc1 + fluorine atom, [F]; 5.076
C-C: CC(C)(C)C1[C]=C1 + FC(F)(F)c1cc[c]cc1; 5.090

## NC(=O)C1CCN([N+](=O)[O-])CC1

N-N: NC(=O)C1CC[N]CC1 + O=[N+][O-]; 2.114
C-C: N[C]=O + O=[N+]([O-])N1CC[CH]CC1; 3.711
C-H: NC(=O)[C]1CCN([N+](=O)[O-])CC1 + hydrogen atom, [H]; 4.001
C-H: NC(=O)C1C[CH]N([N+](=O)[O-])CC1 + hydrogen atom, [H]; 4.035
C-N: amino radical, [NH2] + O=[C]C1CCN([N+](=O)[O-])CC1; 4.280
C-H: NC(=O)C1[CH]CN([N+](=O)[O-])CC1 + hydrogen atom, [H]; 4.327
N-H: [NH]C(=O)C1CCN([N+](=O)[O-])CC1 + hydrogen atom, [H]; 4.859

## C=CN(C)CF

C-N: C=C[N]CF + methyl radical, [CH3]; 3.112
C-N: C=C[N]C + [CH2]F; 3.387
C-H: [CH2]N(C=C)CF + hydrogen atom, [H]; 4.094
C-H: C=CN(C)[CH]F + hydrogen atom, [H]; 4.230
C-N: vinyl radical, [CH]=C + C[N]CF; 4.305
C-H: C=[C]N(C)CF + hydrogen atom, [H]; 4.730
C-F: [CH2]N(C)C=C + fluorine atom, [F]; 4.734
C-H: [CH]=CN(C)CF + hydrogen atom, [H]; 4.895

## Cc1cc(CO)cs1

C-O: [CH2]c1csc(C)c1 + hydroxyl radical, [OH]; 3.534
C-H: Cc1cc([CH]O)cs1 + hydrogen atom, [H]; 3.649
C-H: [CH2]c1cc(CO)cs1 + hydrogen atom, [H]; 3.788
C-C: Cc1c[c]cs1 + [CH2]O; 4.421
O-H: Cc1cc(C[O])cs1 + hydrogen atom, [H]; 4.573
C-C: methyl radical, [CH3] + OCc1c[c]sc1; 4.693
C-H: Cc1[c]c(CO)cs1 + hydrogen atom, [H]; 5.020
C-H: Cc1cc(CO)[c]s1 + hydrogen atom, [H]; 5.103